**Computed reaction thermochemistry (isolated molecules, 298.15 K, from a machine-learned potential, ±2 kJ/mol)**

| reaction | type | ΔH (kJ/mol) |
| --- | --- | --- |
| [SiH3]C1=CCCC1 + hydrogen chloride (Cl) ⇌ [SiH3]C1CCCC1Cl | addition of hydrogen chloride to the C=C bond | -48.0 |